## Isomers, computed (gas phase, 298.15 K)

### C8H16Si (±0.018 eV)

isomer	ΔH relative to the lowest isomer listed (eV)
CC(C)(C)[C@@H]1[C@@H]2[C@@H]([SiH3])[C@@H]21	2.079
[SiH3][C@@H]1CC[C@H]1C1CCC1	1.450
CC(C)(C)/C=C/C=C/[SiH3]	0.632
CC=C=CC[Si](C)(C)C	0.101
C[Si](C)(C)/C=C/C1CC1	0.000

### C10H11N3O5 (±0.012 eV)

isomer	ΔH relative to the lowest isomer listed (eV)
O=C(O)c1cnccc1C(=O)NCCO/C=N/O	0.079
O=C(O)c1cnccc1C(=O)NCCO/C=N\O	0.000

### C13H10BrN (±0.011 eV)

isomer	ΔH relative to the lowest isomer listed (eV)
N#Cc1ccc([C@H]2C=C[C@H](Br)C=C2)cc1	0.033
N#Cc1ccc([C@H]2C=C[C@@H](Br)C=C2)cc1	0.000

### C6H10ClNO (±0.018 eV)

isomer	ΔH relative to the lowest isomer listed (eV)
C#CCC[C@@](N)(O)CCl	0.875
CC(=O)C[N@@]1C[C@@H]1CCl	0.719
COCC[C@@H](C#N)CCl	0.171
CC[C@@H]1CC(=O)N(Cl)C1	0.022
C/N=C(/CCl)CC(C)=O	0.000

### C3H6ClO5P (±0.02 eV)

isomer	ΔH relative to the lowest isomer listed (eV)
O=C(CP(=O)(O)O)OCCl	0.869
O=C(CCCl)OP(=O)(O)O	0.000

### C7H10S (±0.008 eV)

isomer	ΔH relative to the lowest isomer listed (eV)
C=C(C)/C=C\C=C/S	0.189
C=C(C)/C=C\C=C\S	0.180
C=C(C)/C=C/C=C/S	0.002
C=C(C)/C=C/C=C\S	0.000

### C18H14N4O2 (±0.015 eV)

isomer	ΔH relative to the lowest isomer listed (eV)
NC(=O)c1ccnc(/C=C\c2nccnc2Oc2ccccc2)c1	0.149
NC(=O)c1ccnc(/C=C/c2nccnc2Oc2ccccc2)c1	0.000

### C12H12BrF3O2S (±0.013 eV)

isomer	ΔH relative to the lowest isomer listed (eV)
FC(F)(F)O[C@@H]1CC[C@@H]2SCc3c(coc3Br)[C@@H]2C1	0.028
FC(F)(F)O[C@@H]1CC[C@@H]2SCc3c(coc3Br)[C@H]2C1	0.005
FC(F)(F)O[C@@H]1CC[C@H]2SCc3c(coc3Br)[C@@H]2C1	0.001
FC(F)(F)O[C@@H]1CC[C@H]2SCc3c(coc3Br)[C@H]2C1	0.000